Bonds broken and formed (calculated, isolated molecules, 298.15 K, bond dissociation enthalpies in kcal/mol, ±0.5 kcal/mol)

CCCC(=O)N(C)COC + [H][H] (hydrogen) -> CO (methanol) + CCCC(=O)N(C)C: ΔH -11.0 kcal/mol
  broken: O-C in CCCC(=O)N(C)COC 82.7, H-H in [H][H] (hydrogen) 104.1
  formed: O-H in CO (methanol) 104.7, C-H in CCCC(=O)N(C)C 93.1